Calculated positions (Å), relaxed molecules. Atoms in no particular order

23
C8H13NO
H -1.24 -0.33 2.02
H -0.84 0.73 3.38
H 1.76 -0.20 -0.44
H -0.33 -3.86 0.59
C -0.95 -0.89 -0.48
C 2.22 0.53 -1.11
H 0.12 3.01 -1.04
C -0.26 -3.46 -0.42
C -1.16 0.71 2.34
H 0.77 -3.59 -0.75
H 1.42 2.63 0.11
C 0.67 2.20 -0.56
O 1.26 1.45 -1.60
H -2.15 1.16 2.28
C -0.28 1.38 0.28
H -1.32 0.88 -1.53
C -0.64 -2.05 -0.45
C -1.29 0.54 -0.50
H -2.28 0.68 -0.07
H 3.01 1.05 -0.57
N -0.21 1.46 1.54
H 2.64 0.02 -1.97
H -0.90 -4.05 -1.07

Bonds of each atom but hydrogen, with their lengths:
C5: C17 1.20, C18 1.47
C6: H3 1.09, O13 1.42, H20 1.09, H22 1.08
C8: H4 1.09, H10 1.09, C17 1.46, H23 1.09
C9: H1 1.09, H2 1.09, H14 1.09, N21 1.45
C12: H7 1.09, H11 1.09, O13 1.41, C15 1.51
O13: C6 1.42, C12 1.41
C15: C12 1.51, C18 1.53, N21 1.26
C17: C5 1.20, C8 1.46
C18: C5 1.47, C15 1.53, H16 1.09, H19 1.09
N21: C9 1.45, C15 1.26

Double bond: C15=N21
Triple bond: C5#C17

SMILES: CC#CC/C(COC)=N\C

Atoms in the order of the SMILES: C8, C17, C5, C18, C15, C12, O13, C6, N21, C9

---

25
C8H14O3
C 1.51 0.55 -0.11
C -0.62 1.08 1.26
O -2.51 -0.91 0.18
H -2.04 0.60 -1.06
H 0.27 -1.24 -0.14
O 0.11 2.38 -0.61
H 3.05 -1.33 -1.48
H 1.41 -3.35 0.15
C 2.24 -2.95 -0.41
H 1.95 1.95 -1.33
C 2.21 -1.72 -0.91
O 2.43 1.20 -0.95
H 1.99 0.34 0.85
H 3.10 -3.59 -0.55
H -2.68 1.25 1.85
C 0.30 1.43 0.12
H -3.14 -1.10 0.88
C 1.06 -0.78 -0.74
C -2.62 0.47 -0.15
H 0.63 -0.53 -1.72
H -0.49 0.03 1.54
C -2.08 1.38 0.95
H -2.18 2.42 0.63
H -3.65 0.73 -0.38
H -0.28 1.68 2.11

Bonds of each atom but hydrogen, with their lengths:
C1: O12 1.41, H13 1.09, C16 1.51, C18 1.54
C2: C16 1.51, H21 1.09, C22 1.52, H25 1.09
O3: H17 0.96, C19 1.42
O6: C16 1.21
C9: H8 1.08, C11 1.33, H14 1.08
C11: H7 1.09, C9 1.33, C18 1.49
O12: C1 1.41, H10 0.97
C16: C1 1.51, C2 1.51, O6 1.21
C18: C1 1.54, H5 1.09, C11 1.49, H20 1.10
C19: O3 1.42, H4 1.09, C22 1.53, H24 1.09
C22: C2 1.52, H15 1.09, C19 1.53, H23 1.09

Double bonds: O6=C16, C9=C11

SMILES: C=CC[C@@H](O)C(=O)CCCO

Atoms in the order of the SMILES: C9, C11, C18, C1, O12, C16, O6, C2, C22, C19, O3

---

18
C4H10ClNOSi
H -0.88 1.89 -0.70
Cl -3.27 0.48 -0.99
Si 2.33 -0.63 0.84
H 1.45 -0.73 -1.50
H 0.69 -1.95 -0.47
C -0.08 1.23 -1.04
C -1.15 -0.50 0.42
H 2.79 0.77 0.77
C -2.39 0.36 0.56
H 3.48 -1.53 0.62
N -0.12 -0.04 -0.33
H 0.87 1.71 -0.85
H -0.20 1.07 -2.11
H -2.16 1.37 0.89
C 1.04 -0.92 -0.51
H 1.73 -0.88 2.16
H -3.04 -0.13 1.27
O -1.10 -1.58 0.99

Bonds of each atom but hydrogen, with their lengths:
Cl2: C9 1.79
Si3: H8 1.48, H10 1.48, C15 1.89, H16 1.47
C6: H1 1.09, N11 1.46, H12 1.08, H13 1.09
C7: C9 1.52, N11 1.35, O18 1.22
C9: Cl2 1.79, C7 1.52, H14 1.09, H17 1.08
N11: C6 1.46, C7 1.35, C15 1.47
C15: Si3 1.89, H4 1.09, H5 1.09, N11 1.47
O18: C7 1.22

Double bond: C7=O18

SMILES: CN(C[SiH3])C(=O)CCl

Atoms in the order of the SMILES: C6, N11, C15, Si3, C7, O18, C9, Cl2

---

23
C7H14ClN
C 0.70 -0.40 0.10
C -0.20 -1.07 1.13
H -0.85 -0.31 1.57
H -0.06 3.40 -1.77
C -0.07 0.41 -0.92
H -0.22 2.15 0.39
C 0.66 -1.66 2.24
H -1.83 1.65 -0.18
H 0.90 0.86 -2.92
H 1.26 -0.89 2.72
C 0.71 1.27 -1.93
H -1.66 -2.49 1.15
H 1.32 -2.43 1.85
H 1.66 1.61 -1.50
H 1.29 -1.18 -0.41
H -0.79 -0.22 -1.43
C -0.77 1.70 -0.44
N -1.07 -2.04 0.47
Cl -0.33 -2.41 3.52
H 1.41 0.25 0.61
C -0.38 2.36 -1.78
H -1.16 2.23 -2.52
H -0.50 -2.77 0.05

Bonds of each atom but hydrogen, with their lengths:
C1: C2 1.52, C5 1.51, H15 1.10, H20 1.09
C2: C1 1.52, H3 1.09, C7 1.52, N18 1.46
C5: C1 1.51, C11 1.54, H16 1.08, C17 1.54
C7: C2 1.52, H10 1.09, H13 1.09, Cl19 1.78
C11: C5 1.54, H9 1.09, H14 1.10, C21 1.55
C17: C5 1.54, H6 1.09, H8 1.09, C21 1.54
N18: C2 1.46, H12 1.01, H23 1.02
Cl19: C7 1.78
C21: H4 1.09, C11 1.55, C17 1.54, H22 1.08

SMILES: N[C@@H](CCl)CC1CCC1

Atoms in the order of the SMILES: N18, C2, C7, Cl19, C1, C5, C11, C21, C17

---

23
C10H10BNO
H 2.74 0.56 0.70
C -0.16 0.18 -2.16
H -0.40 2.32 1.04
N -3.01 1.33 -3.86
C -2.20 1.22 -3.03
H 1.61 -0.65 -1.29
C 0.73 0.82 0.00
H 1.74 1.50 1.77
H -0.99 -3.13 1.00
C 0.80 0.06 -1.17
H -0.09 -0.41 -3.06
B 1.51 -0.66 1.99
C -0.33 1.72 0.14
O 1.48 -2.51 0.85
H -1.13 -2.25 2.55
C -0.80 -2.19 1.51
C -1.21 1.08 -2.00
C 0.65 -1.84 1.46
C 1.72 0.63 1.11
H -1.36 -1.38 1.04
H -2.11 2.56 -0.73
H 2.13 -0.81 2.99
C -1.30 1.86 -0.85

Bonds of each atom but hydrogen, with their lengths:
C2: C10 1.38, H11 1.08, C17 1.39
N4: C5 1.16
C5: N4 1.16, C17 1.44
C7: C10 1.40, C13 1.40, C19 1.50
C10: C2 1.38, H6 1.08, C7 1.40
B12: C18 1.55, C19 1.58, H22 1.19
C13: H3 1.08, C7 1.40, C23 1.39
O14: C18 1.23
C16: H9 1.09, H15 1.09, C18 1.49, H20 1.09
C17: C2 1.39, C5 1.44, C23 1.39
C18: B12 1.55, O14 1.23, C16 1.49
C19: H1 1.10, C7 1.50, H8 1.09, B12 1.58
C23: C13 1.39, C17 1.39, H21 1.08

Double bond: O14=C18
Triple bond: N4#C5
Aromatic bonds: C2:C10, C2:C17, C7:C10, C7:C13, C13:C23, C17:C23

SMILES: CC(=O)BCc1ccc(C#N)cc1

Atoms in the order of the SMILES: C16, C18, O14, B12, C19, C7, C13, C23, C17, C5, N4, C2, C10

---

21
C9H10FN
H 2.45 0.20 0.23
C -2.04 1.27 1.51
H -0.50 -1.75 1.28
N 0.86 -0.11 -2.35
C -1.03 2.06 0.96
H -2.96 1.71 1.84
H -0.60 -1.44 -1.44
F 0.40 -2.34 -2.94
H 0.32 0.63 -1.92
H -1.18 3.13 0.87
C 0.36 0.11 0.64
H 0.94 2.11 0.12
H -2.61 -0.73 2.05
H 1.89 -1.39 0.72
C 0.33 -1.39 -1.98
C 1.63 -0.51 0.12
C 0.16 1.49 0.53
C -0.65 -0.68 1.19
C -1.84 -0.10 1.62
H 2.49 -1.35 -1.73
C 1.57 -0.93 -1.34

Bonds of each atom but hydrogen, with their lengths:
C2: C5 1.40, H6 1.07, C19 1.39
N4: H9 1.01, C15 1.43, C21 1.48
C5: C2 1.40, H10 1.08, C17 1.39
F8: C15 1.35
C11: C16 1.51, C17 1.40, C18 1.40
C15: N4 1.43, H7 1.08, F8 1.35, C21 1.47
C16: H1 1.09, C11 1.51, H14 1.10, C21 1.52
C17: C5 1.39, C11 1.40, H12 1.08
C18: H3 1.08, C11 1.40, C19 1.39
C19: C2 1.39, H13 1.08, C18 1.39
C21: N4 1.48, C15 1.47, C16 1.52, H20 1.08

Aromatic bonds: C2:C5, C2:C19, C5:C17, C11:C17, C11:C18, C18:C19

SMILES: F[C@@H]1N[C@H]1Cc1ccccc1

Atoms in the order of the SMILES: F8, C15, N4, C21, C16, C11, C18, C19, C2, C5, C17